# Enthalpies of isomers (calculated, isolated molecules, 298.15 K)

## C8H7NO3S (±0.6 kcal/mol)

{"isomer": "COS(=O)(=O)c1cccc(C#N)c1", "enthalpy_above_the_lowest_of_these_kcal_per_mol": 0.0}
{"isomer": "C#Cc1cccnc1OS(C)(=O)=O", "enthalpy_above_the_lowest_of_these_kcal_per_mol": 27.8}

## C14H15P (±0.7 kcal/mol)

{"isomer": "c1ccc(CC[P@H]c2ccccc2)cc1", "enthalpy_above_the_lowest_of_these_kcal_per_mol": 9.2}
{"isomer": "Cc1ccc(C[P@H]c2ccccc2)cc1", "enthalpy_above_the_lowest_of_these_kcal_per_mol": 5.7}
{"isomer": "CP(C)c1ccc(-c2ccccc2)cc1", "enthalpy_above_the_lowest_of_these_kcal_per_mol": 0.0}

## C12H14OS (±0.2 kcal/mol)

{"isomer": "OCC[C@@H]1C=C[C@H](c2cccs2)C=C1", "enthalpy_above_the_lowest_of_these_kcal_per_mol": 0.0}
{"isomer": "OCC[C@@H]1C=C[C@@H](c2cccs2)C=C1", "enthalpy_above_the_lowest_of_these_kcal_per_mol": 0.7}

## C11H11F2NO2 (±0.3 kcal/mol)

{"isomer": "Nc1ccc(/C(O)=C/C(=O)CC(F)F)cc1", "enthalpy_above_the_lowest_of_these_kcal_per_mol": 0.0}
{"isomer": "Nc1ccc(/C(O)=C\\C(=O)CC(F)F)cc1", "enthalpy_above_the_lowest_of_these_kcal_per_mol": 13.4}

## C13H19FN4O2 (±0.3 kcal/mol)

{"isomer": "CN[C@H]1C[C@H](F)C[C@@]1(N)[C@H](O)c1cnccc1C(N)=O", "enthalpy_above_the_lowest_of_these_kcal_per_mol": 3.8}
{"isomer": "CN[C@H]1C[C@H](F)C[C@@]1(N)[C@@H](O)c1cnccc1C(N)=O", "enthalpy_above_the_lowest_of_these_kcal_per_mol": 1.3}
{"isomer": "CN[C@H]1C[C@@H](F)C[C@]1(N)[C@H](O)c1cnccc1C(N)=O", "enthalpy_above_the_lowest_of_these_kcal_per_mol": 2.1}
{"isomer": "CN[C@H]1C[C@H](F)C[C@]1(N)[C@H](O)c1cnccc1C(N)=O", "enthalpy_above_the_lowest_of_these_kcal_per_mol": 0.0}

## C16H22N2O2 (±0.9 kcal/mol)

{"isomer": "CC(C)[C@]12CCC[C@H]1[C@H](NC(=O)c1cccnc1)CO2", "enthalpy_above_the_lowest_of_these_kcal_per_mol": 0.0}
{"isomer": "CC(C)(C)[C@H](CCO)c1ccc2cncc(NO)c2c1", "enthalpy_above_the_lowest_of_these_kcal_per_mol": 40.7}